# Reaction enthalpies from bond strengths (computed, isolated molecules, 298.15 K, bond dissociation enthalpies in kcal/mol, machine-learned potential, ±0.5 kcal/mol)

C#CC(O)C(=O)OCBr + hydrogen fluoride, F -> C#CC(O)C(=O)OCF + hydrogen bromide, Br: ΔH 2.2 kcal/mol
  broken: C-Br in C#CC(O)C(=O)OCBr 67.8, F-H in hydrogen fluoride, F 136.3
  formed: C-F in C#CC(O)C(=O)OCF 114.7, Br-H in hydrogen bromide, Br 87.2

C#CC(O)C(=O)OCC + chloromethane, CCl -> C#CC(O)C(=O)OCCC + hydrogen chloride, Cl: ΔH -7.6 kcal/mol
  broken: C-H in C#CC(O)C(=O)OCC 103.0, C-Cl in chloromethane, CCl 83.6
  formed: C-C in C#CC(O)C(=O)OCCC 91.2, H-Cl in hydrogen chloride, Cl 103.0